Isomers (calculated, isolated molecules, 298.15 K):

C11H12Si (±0.2 kcal/mol):

isomer	enthalpy above the lowest of these (kcal/mol)
C#CCc1cccc(/C=C/[SiH3])c1	0.0
C#CCc1cccc(/C=C\[SiH3])c1	1.3

C8H13NO3 (±0.5 kcal/mol):

isomer	enthalpy above the lowest of these (kcal/mol)
CC(=O)N[C@H](C(=O)O)C1CCC1	0.0
C=C(C)N[C@H](CC(C)=O)C(=O)O	4.3
C=CCN[C@H](CC(C)=O)C(=O)O	14.5
CC(=O)CN[C@H](C(=O)O)C1CC1	20.6
CC(=O)[C@H](N)C(=O)OCC1CC1	25.8
CC(=O)COC(=O)[C@H](N)C1CC1	26.5
O=C(O)[C@H](N[C@H]1CO1)C1CCC1	45.6
O=C(O)[C@H](NC1CCC1)[C@H]1CO1	46.9

C7H9NOS (±0.2 kcal/mol):

isomer	enthalpy above the lowest of these (kcal/mol)
OCC/C=C/c1cscn1	0.0
OCC/C=C\c1cscn1	0.5

C7H10F2 (±0.19 kcal/mol):

isomer	enthalpy above the lowest of these (kcal/mol)
C=C(C)[C@H]1C[C@@H]1C(F)F	0.0
C=C(C)[C@H]1C[C@H]1C(F)F	0.2

C6H7BrO3 (±0.5 kcal/mol):

isomer	enthalpy above the lowest of these (kcal/mol)
CC(=O)[C@H]1C[C@H](Br)OC1=O	0.0
CC(=O)[C@H]1C[C@@H](Br)C(=O)O1	3.8
CC(=O)C(=O)CCC(=O)Br	8.3
O=C(O)CC(=O)/C=C/CBr	9.3
O=C(O)C/C=C/C(=O)CBr	9.6
O=C(Br)CCC(=O)[C@H]1CO1	34.1
O=C(/C=C(\O)Br)C[C@H]1CO1	42.3
C#CCCOC(=O)OCBr	45.1

C8H17NO (±0.2 kcal/mol):

isomer	enthalpy above the lowest of these (kcal/mol)
COC/N=C/CC(C)(C)C	0.0
COC/N=C\CC(C)(C)C	3.1